Computed enthalpies of isomers (gas phase, 298.15 K, from a machine-learned potential, ±2 kJ/mol):

C10H9NO3S:

| isomer | ΔH relative to the lowest isomer listed (kJ/mol) |
| --- | --- |
| CS(=O)(=O)c1ccc2ccc(O)nc2c1 | 0 |
| CS(=O)(=O)c1cccc2cc(C=O)[nH]c12 | 35 |
| CS(=O)(=O)c1ccc2ccc(O)cc2n1 | 40 |
| CS(=O)(=O)c1cc2cccc(C=O)c2[nH]1 | 45 |
| CS(=O)(=O)c1ccc2c(C=O)c[nH]c2c1 | 45 |
| CS(=O)(=O)c1c[nH]c2cc(C=O)ccc12 | 48 |
| CS(=O)(=O)c1nc(-c2ccccc2)co1 | 125 |
| CS(=O)(=O)c1ccc(-c2ccncc2)o1 | 140 |
| CS(=O)(=O)c1cccnc1-c1ccco1 | 145 |
| CS(=O)(=O)c1cc(-c2ccccc2)no1 | 216 |
| C#Cc1cccc(S(=O)(=O)NCC=O)c1 | 253 |
| C#CCNS(=O)(=O)c1cccc(C=O)c1 | 258 |

C6H10O2:

| isomer | ΔH relative to the lowest isomer listed (kJ/mol) |
| --- | --- |
| CCCC(=O)/C=C\O | 0 |
| OCC/C=C/[C@@H]1CO1 | 179 |